Conformers (calculated, gas phase, atoms numbered as in the SMILES, hydrogens last, machine-learned potential, ±0.1 kcal/mol):

O=C(O)[C@H](NC(F)F)OC(F)(F)F

conformer: shape, ΔE (kcal/mol)
1: O1-C2-O3-H14 1°; O1-C2-C4-N5 -12°; C2-C4-N5-C6 137°; C4-N5-C6-F7 -57°; C2-C4-O9-C10 74°; hydrogen bond N5-H···O1 2.16 Å, 0.00
2: O1-C2-O3-H14 -1°; O1-C2-C4-N5 79°; C2-C4-N5-C6 -67°; C4-N5-C6-F7 -89°; C2-C4-O9-C10 -85°, 1.23
3: O1-C2-O3-H14 1°; O1-C2-C4-N5 40°; C2-C4-N5-C6 101°; C4-N5-C6-F7 63°; C2-C4-O9-C10 -75°, 1.62
4: O1-C2-O3-H14 0°; O1-C2-C4-N5 -97°; C2-C4-N5-C6 -73°; C4-N5-C6-F7 -90°; C2-C4-O9-C10 -82°, 2.22
5: O1-C2-O3-H14 0°; O1-C2-C4-N5 164°; C2-C4-N5-C6 133°; C4-N5-C6-F7 59°; C2-C4-O9-C10 77°, 2.79

CC(=O)NCC(=O)CCC#N

1: C1-C2-N4-C5 180°; C2-N4-C5-C6 -179°; N4-C5-C6-O7 1°; C5-C6-C8-C9 -179°; C6-C8-C9-C10 -180°, 0.00
2: C1-C2-N4-C5 179°; C2-N4-C5-C6 174°; N4-C5-C6-O7 5°; C5-C6-C8-C9 -162°; C6-C8-C9-C10 70°, 0.35
3: C1-C2-N4-C5 -179°; C2-N4-C5-C6 -173°; N4-C5-C6-O7 -4°; C5-C6-C8-C9 161°; C6-C8-C9-C10 -68°, 0.37
4: C1-C2-N4-C5 -171°; C2-N4-C5-C6 63°; N4-C5-C6-O7 31°; C5-C6-C8-C9 -175°; C6-C8-C9-C10 178°, 0.54
5: C1-C2-N4-C5 -174°; C2-N4-C5-C6 -80°; N4-C5-C6-O7 -177°; C5-C6-C8-C9 180°; C6-C8-C9-C10 177°, 1.26

CC(=O)Oc1c[nH]c(C(N)=O)n1

1: C1-C2-O4-C5 179°; C2-O4-C5-C6 -2°; N7-C8-C9-N10 -180°; C8-C9-N10-H18 0°, 0.00
2: C1-C2-O4-C5 -6°; C2-O4-C5-C6 116°; N7-C8-C9-N10 179°; C8-C9-N10-H18 -3°, 4.51
3: C1-C2-O4-C5 -180°; C2-O4-C5-C6 179°; N7-C8-C9-N10 -179°; C8-C9-N10-H18 -1°, 5.82

COC[P@H]P(C)C

1: C1-O2-C3-P4 -178°; O2-C3-P4-P5 52°; C3-P4-P5-C6 175°, 0.00
2: C1-O2-C3-P4 -176°; O2-C3-P4-P5 -72°; C3-P4-P5-C6 -19°, 1.48
3: C1-O2-C3-P4 -76°; O2-C3-P4-P5 -80°; C3-P4-P5-C6 88°, 1.56
4: C1-O2-C3-P4 178°; O2-C3-P4-P5 67°; C3-P4-P5-C6 -24°, 1.84
5: C1-O2-C3-P4 75°; O2-C3-P4-P5 -179°; C3-P4-P5-C6 -176°, 2.12

CC(=O)C(=O)c1nc(B(O)O)no1

1: C1-C2-C4-O5 -44°; C2-C4-C6-N7 -28°; N7-C8-B9-O10 175°; C8-B9-O10-H17 179°; C8-B9-O11-H18 179°, 0.00
2: C1-C2-C4-O5 27°; C2-C4-C6-N7 -146°; N7-C8-B9-O10 0°; C8-B9-O10-H17 -180°; C8-B9-O11-H18 -180°, 0.90

CCO[C@H]1OC[C@H](OC)[C@H]1F

1: C1-C2-O3-C4 179°; C2-O3-C4-O5 69°; C6-C7-O8-C9 174°, 0.00
2: C1-C2-O3-C4 84°; C2-O3-C4-O5 71°; C6-C7-O8-C9 175°, 1.07
3: C1-C2-O3-C4 84°; C2-O3-C4-O5 72°; C6-C7-O8-C9 76°, 1.84
4: C1-C2-O3-C4 179°; C2-O3-C4-O5 148°; C6-C7-O8-C9 176°, 2.18
5: C1-C2-O3-C4 179°; C2-O3-C4-O5 68°; C6-C7-O8-C9 167°, 2.89